Calculated bond strengths (isolated molecules, 298.15 K, some bonds left out, ±2 kJ/mol)

CCN1CCN(N)CC1:

| bond | radicals formed | bond dissociation enthalpy (kJ/mol) |
| --- | --- | --- |
| C-C | methyl radical ([CH3]) + [CH2]N1CCN(N)CC1 | 342 |
| C-N | ethyl radical ([CH2]C) + NN1CC[N]CC1 | 338 |
| N-N | CCN1CC[N]CC1 + amino radical ([NH2]) | 269 |
| C-H | [CH2]CN1CCN(N)CC1 + hydrogen atom ([H]) | 423 |
| C-H | C[CH]N1CCN(N)CC1 + hydrogen atom ([H]) | 387 |
| C-H | CCN1[CH]CN(N)CC1 + hydrogen atom ([H]) | 389 |
| C-H | CCN1C[CH]N(N)CC1 + hydrogen atom ([H]) | 393 |
| N-H | CCN1CCN([NH])CC1 + hydrogen atom ([H]) | 342 |

CN(C)N1CCNCC1:

| bond | radicals formed | bond dissociation enthalpy (kJ/mol) |
| --- | --- | --- |
| C-N | methyl radical ([CH3]) + C[N]N1CCNCC1 | 267 |
| N-N | C[N]C + C1CNCC[N]1 | 238 |
| C-H | [CH2]N(C)N1CCNCC1 + hydrogen atom ([H]) | 387 |
| C-H | CN(C)N1[CH]CNCC1 + hydrogen atom ([H]) | 388 |
| C-H | CN(C)N1C[CH]NCC1 + hydrogen atom ([H]) | 390 |
| N-H | CN(C)N1CC[N]CC1 + hydrogen atom ([H]) | 400 |

CN1CCN(C#N)CC1:

| bond | radicals formed | bond dissociation enthalpy (kJ/mol) |
| --- | --- | --- |
| C-N | methyl radical ([CH3]) + N#CN1CC[N]CC1 | 340 |
| C-N | CN1CC[N]CC1 + [C]#N | 464 |
| C-H | [CH2]N1CCN(C#N)CC1 + hydrogen atom ([H]) | 392 |
| C-H | CN1[CH]CN(C#N)CC1 + hydrogen atom ([H]) | 391 |
| C-H | CN1C[CH]N(C#N)CC1 + hydrogen atom ([H]) | 401 |

CN1CCN(C)CC1:

| bond | radicals formed | bond dissociation enthalpy (kJ/mol) |
| --- | --- | --- |
| C-N | methyl radical ([CH3]) + CN1CC[N]CC1 | 338 |
| C-H | [CH2]N1CCN(C)CC1 + hydrogen atom ([H]) | 389 |
| C-H | CN1[CH]CN(C)CC1 + hydrogen atom ([H]) | 390 |

CN1CCN(Cl)CC1:

| bond | radicals formed | bond dissociation enthalpy (kJ/mol) |
| --- | --- | --- |
| C-N | methyl radical ([CH3]) + ClN1CC[N]CC1 | 340 |
| Cl-N | CN1CC[N]CC1 + chlorine atom ([Cl]) | 248 |
| C-H | [CH2]N1CCN(Cl)CC1 + hydrogen atom ([H]) | 394 |
| C-H | CN1[CH]CN(Cl)CC1 + hydrogen atom ([H]) | 389 |

CN1CCN(S)CC1:

| bond | radicals formed | bond dissociation enthalpy (kJ/mol) |
| --- | --- | --- |
| C-N | methyl radical ([CH3]) + SN1CC[N]CC1 | 331 |
| N-S | CN1CC[N]CC1 + sulfanyl radical ([SH]) | 256 |
| C-H | [CH2]N1CCN(S)CC1 + hydrogen atom ([H]) | 381 |
| C-H | CN1[CH]CN(S)CC1 + hydrogen atom ([H]) | 381 |
| C-H | CN1C[CH]N(S)CC1 + hydrogen atom ([H]) | 388 |
| S-H | CN1CCN([S])CC1 + hydrogen atom ([H]) | 287 |